Calculated positions (bohr) and forces (hartree/bohr, ±0.00018), distorted molecules. Atoms in the order of the SMILES, hydrogens last

OB(O)/C=C\OCC(F)(F)F:

Energy above the relaxed shape: 0.0066 hartree

17
positions, forces
O 4.080 1.865 1.619 0.0801 0.0437 -0.0357
B 3.823 2.581 -0.841 0.0022 0.0014 -0.0016
O 5.800 3.753 -2.002 -0.0011 -0.0004 -0.0003
C 1.380 2.131 -2.418 0.0001 -0.0001 0.0004
C -0.736 1.078 -1.549 -0.0004 -0.0007 0.0013
O -0.963 0.350 0.939 0.0005 0.0006 -0.0012
C -3.139 -1.028 1.565 0.0000 0.0003 0.0000
C -2.738 -3.836 1.184 -0.0005 0.0001 0.0001
F -4.814 -5.087 1.894 -0.0002 -0.0002 0.0000
F -0.807 -4.694 2.544 0.0005 -0.0001 0.0002
F -2.285 -4.393 -1.232 0.0002 0.0001 -0.0003
H 2.696 1.126 2.191 -0.0820 -0.0448 0.0368
H 7.208 3.935 -0.877 0.0006 0.0000 0.0004
H 1.326 2.688 -4.383 0.0002 0.0001 -0.0001
H -2.413 0.748 -2.678 -0.0001 0.0001 -0.0002
H -3.537 -0.709 3.555 0.0000 -0.0001 0.0000
H -4.766 -0.450 0.438 0.0001 -0.0001 0.0001

CC(C)(C)C[C@H](N=O)OC(F)(F)F:

Energy above the relaxed shape: 0.0547 hartree

25
positions, forces
C 1.202 2.542 -1.956 -0.0144 0.0130 -0.0179
C 1.647 1.223 0.531 0.0739 -0.0291 -0.0243
C 0.416 2.460 2.704 -0.0372 0.0001 -0.0229
C 4.594 1.325 0.924 -0.0003 -0.0136 0.0312
C 1.270 -1.666 0.338 -0.0506 0.0198 0.0879
C -1.509 -2.384 0.255 -0.0016 -0.0337 0.0098
N -1.674 -5.261 0.984 -0.0095 -0.0038 -0.0369
O -2.414 -6.587 -0.759 0.0125 0.0212 0.0294
O -2.606 -1.984 -2.119 0.1018 -0.0225 -0.0321
C -4.818 -1.318 -2.424 -0.1036 0.0205 0.1040
F -5.686 -1.295 -4.655 0.0020 0.0117 -0.0255
F -6.416 -2.922 -0.971 0.0081 0.0177 -0.0200
F -5.214 1.058 -1.097 -0.0005 -0.0275 -0.0364
H -0.830 2.572 -2.352 0.0029 0.0018 -0.0023
H 1.796 4.565 -1.870 -0.0008 -0.0163 -0.0005
H 2.126 1.601 -3.606 -0.0038 0.0072 0.0160
H -1.657 2.466 2.419 0.0098 0.0073 0.0058
H 0.842 1.549 4.374 0.0057 -0.0278 0.0379
H 1.149 4.291 2.997 0.0021 0.0266 -0.0048
H 5.724 0.441 -0.533 -0.0050 -0.0038 -0.0088
H 5.147 3.242 1.011 0.0083 0.0239 0.0003
H 5.295 0.443 2.759 -0.0158 0.0085 -0.0193
H 1.965 -2.468 2.290 -0.0107 0.0094 -0.0397
H 2.155 -2.538 -1.131 0.0316 -0.0198 -0.0415
H -2.643 -1.524 1.684 -0.0050 0.0091 0.0105

C=CC/C=C\[C@H](O)[S@](C)=O:

Energy above the relaxed shape: 0.2289 hartree

22
positions, forces
C -1.187 -2.650 -4.282 -0.0437 -0.0962 0.0888
C 0.995 -1.632 -4.409 0.0346 0.0951 0.0211
C 2.562 -0.517 -2.217 -0.1146 -0.0012 0.0241
C 2.105 -2.211 0.055 0.0979 -0.1178 -0.3909
C 1.819 -1.454 2.012 -0.1098 0.1102 0.4997
C 0.868 1.135 3.172 0.0728 -0.0046 -0.0552
O 1.962 1.619 5.686 -0.0044 -0.0428 -0.0717
S -2.494 1.382 3.340 -0.0046 0.0044 0.1330
C -3.191 2.347 0.553 -0.0893 -0.0561 -0.1446
O -2.732 3.760 5.094 0.0044 -0.0378 -0.0284
H -2.153 -3.301 -5.806 -0.0291 -0.0045 -0.0498
H -1.755 -3.958 -2.552 0.0091 0.0383 -0.0261
H 1.199 -0.564 -6.064 0.0185 0.0064 -0.0327
H 2.523 1.621 -1.800 -0.0170 -0.0337 -0.0120
H 4.227 -0.732 -2.883 0.1273 -0.0192 -0.0324
H 2.644 -4.162 -0.299 -0.0059 0.0004 -0.0014
H 1.630 -2.988 3.920 0.0092 0.0415 -0.0555
H 1.417 2.599 1.540 -0.0071 -0.0151 0.0454
H 0.891 2.974 5.951 -0.0266 0.0485 0.0342
H -2.780 0.784 -1.098 -0.0014 0.0330 0.0436
H -2.494 4.007 -0.035 0.0387 0.0627 -0.0149
H -5.378 2.640 0.114 0.0411 -0.0115 0.0257

C=C[C@H](O)/C=C\C(=O)C(C)=O:

Energy above the relaxed shape: 0.0480 hartree

21
positions, forces
C 6.438 1.128 -1.792 -0.0002 -0.0003 0.0006
C 3.984 1.199 -1.241 -0.0006 -0.0005 -0.0015
C 2.933 0.823 1.381 0.0003 -0.0010 0.0008
O 4.826 0.825 3.278 0.0005 -0.0003 0.0004
C 1.710 -1.729 1.544 0.0077 0.0028 0.0010
C -0.652 -2.364 0.881 -0.0103 0.0188 -0.0093
C -2.509 -0.557 -0.101 0.0321 0.1127 -0.0375
O -1.929 2.003 -0.963 -0.0341 -0.1466 0.0497
C -5.264 -1.477 -0.242 0.0045 0.0127 -0.0049
C -7.180 0.449 -1.033 -0.0007 -0.0003 0.0006
O -5.762 -3.656 0.242 0.0042 0.0020 0.0006
H 7.087 1.408 -3.706 0.0000 0.0002 0.0000
H 7.840 0.775 -0.351 0.0003 0.0000 0.0000
H 2.580 1.525 -2.693 0.0000 0.0000 0.0007
H 1.530 2.293 1.738 -0.0013 0.0001 -0.0007
H 5.681 2.424 3.202 -0.0004 -0.0004 -0.0001
H 2.957 -3.177 2.284 -0.0005 0.0001 0.0003
H -1.301 -4.281 1.131 -0.0023 0.0006 -0.0006
H -7.094 2.081 0.218 0.0003 -0.0004 -0.0003
H -9.048 -0.397 -0.999 0.0000 -0.0001 0.0000
H -6.732 1.135 -2.921 0.0005 -0.0001 0.0003